Bonds broken and formed, calculated (isolated molecules, 298.15 K, bond dissociation enthalpies in kcal/mol, ±0.5 kcal/mol)

O=C(O)COC(F)(F)F + ammonia (N) → NC(=O)COC(F)(F)F + water (O)
Broken: C-O in O=C(O)COC(F)(F)F 109.0, N-H in ammonia (N) 107.2
Formed: C-N in NC(=O)COC(F)(F)F 102.4, O-H in water (O) 118.6
ΔH = 216.2 - 221.0 = -4.8 kcal/mol